Computed enthalpies of isomers of C11H19O2P (isolated molecules, 298.15 K, from a machine-learned potential, ±0.01 eV)

| isomer | relative enthalpy (eV) |
| --- | --- |
| C=C[C@H](OC/C=C/CC(C)=O)P(C)C | 0.000 |
| C=C[C@H](OC/C=C\CC(C)=O)P(C)C | 0.068 |